**Geometry, calculated (gas phase, Å, at the energy minimum)**

**O=C(O)[C@H](O)C(=O)CCl, C4H5ClO4**

Rotational constants (GHz): 2.101, 0.939, 0.770

14
O=C(O)[C@H](O)C(=O)CCl
O 1.46 -0.21 1.57
C 1.43 -0.48 0.40
O 2.52 -0.63 -0.35
C 0.12 -0.68 -0.37
O 0.37 -0.99 -1.71
C -0.73 0.58 -0.28
O -0.95 1.20 -1.30
C -1.28 1.01 1.06
Cl -2.47 -0.21 1.59
H 2.21 -0.85 -1.24
H -0.41 -1.50 0.12
H -0.02 -0.26 -2.23
H -0.49 1.04 1.80
H -1.78 1.96 0.95

**C(=C/[C@H]1[C@H]2CCCCC[C@H]2[C@@H]2CCNC[C@H]12)/c1ccncn1, C19H27N3**

Rotational constants (GHz): 0.425, 0.178, 0.140

49
C(=C/[C@H]1[C@H]2CCCCC[C@H]2[C@@H]2CCNC[C@H]12)/c1ccncn1
C -1.51 -2.48 -0.75
C -0.92 -1.27 -0.76
C 0.00 -0.68 0.26
C 1.05 0.28 -0.37
C 1.66 -0.23 -1.67
C 2.75 0.67 -2.25
C 2.23 1.79 -3.14
C 1.38 2.85 -2.44
C 0.13 2.33 -1.75
C 0.37 1.68 -0.38
C -0.95 1.52 0.40
C -1.35 2.72 1.24
C -0.53 2.81 2.52
N -0.66 1.55 3.25
C -0.03 0.47 2.51
C -0.79 0.23 1.21
C -1.41 -3.52 0.27
C -1.79 -4.83 -0.04
C -1.69 -5.79 0.95
N -1.25 -5.50 2.18
C -0.91 -4.23 2.38
N -0.97 -3.22 1.51
H -2.14 -2.74 -1.59
H -1.16 -0.64 -1.62
H 0.49 -1.48 0.81
H 1.87 0.33 0.34
H 2.07 -1.22 -1.46
H 0.89 -0.38 -2.43
H 3.44 0.06 -2.84
H 3.35 1.09 -1.43
H 1.63 1.34 -3.94
H 3.07 2.28 -3.63
H 1.09 3.59 -3.19
H 2.00 3.38 -1.71
H -0.40 1.63 -2.41
H -0.55 3.17 -1.59
H 1.02 2.37 0.17
H -1.74 1.35 -0.34
H -1.24 3.64 0.66
H -2.40 2.64 1.52
H -0.91 3.62 3.15
H 0.52 3.04 2.28
H -0.23 1.64 4.16
H 1.02 0.69 2.29
H -0.06 -0.44 3.11
H -1.76 -0.21 1.46
H -2.15 -5.08 -1.03
H -1.96 -6.82 0.76
H -0.56 -3.98 3.37

**C(=C/[C@H]1[C@@H]2CCCCC[C@H]2[C@H]2CCNC[C@H]12)/c1ccncn1, C19H27N3**

Rotational constants (GHz): 0.411, 0.182, 0.140

49
C(=C/[C@H]1[C@@H]2CCCCC[C@H]2[C@H]2CCNC[C@H]12)/c1ccncn1
C 0.25 2.78 1.52
C 0.00 1.47 1.48
C 0.09 0.51 0.34
C 0.62 -0.87 0.76
C 2.11 -0.93 1.03
C 2.64 -2.36 1.23
C 1.67 -3.33 1.92
C 0.68 -4.01 0.96
C -0.42 -3.14 0.35
C 0.11 -1.87 -0.31
C -0.93 -1.06 -1.12
C -2.19 -1.71 -1.65
C -3.01 -0.64 -2.39
N -3.28 0.56 -1.61
C -2.08 1.16 -1.03
C -1.28 0.13 -0.24
C 0.69 3.67 0.44
C 1.10 4.97 0.75
C 1.49 5.79 -0.30
N 1.48 5.38 -1.57
C 1.07 4.13 -1.76
N 0.68 3.25 -0.84
H 0.14 3.28 2.48
H -0.32 1.02 2.42
H 0.69 0.93 -0.46
H 0.09 -1.12 1.69
H 2.32 -0.33 1.92
H 2.65 -0.46 0.21
H 2.91 -2.78 0.26
H 3.56 -2.31 1.81
H 1.14 -2.83 2.73
H 2.26 -4.12 2.38
H 1.26 -4.45 0.15
H 0.21 -4.84 1.49
H -1.15 -2.87 1.12
H -0.96 -3.75 -0.38
H 0.93 -2.15 -0.97
H -0.40 -0.64 -1.99
H -2.78 -2.12 -0.83
H -1.97 -2.54 -2.33
H -3.96 -1.05 -2.73
H -2.45 -0.33 -3.28
H -3.93 0.34 -0.87
H -1.46 1.54 -1.85
H -2.37 2.01 -0.42
H -1.91 -0.22 0.59
H 1.11 5.32 1.77
H 1.82 6.80 -0.12
H 1.06 3.78 -2.78